Enthalpies of isomers of C5H9BO5 (calculated, isolated molecules, 298.15 K, ±0.9 kJ/mol):

isomer                 enthalpy above the lowest of these (kJ/mol)
CC(=O)OC/C(O)=C/B(O)O  0
CC(=O)OC/C(O)=C\B(O)O  5